**Deprotonation enthalpies, computed (isolated molecules, 298.15 K, from a machine-learned potential, ±0.02 eV)**

NCc1cnccc1F:

ion formed	atom	deprotonation enthalpy (eV)
[NH-]Cc1cnccc1F	N	16.681

N#CCCCCC(=O)O:

ion formed	atom	deprotonation enthalpy (eV)
N#CCCCCC(=O)[O-]	O	14.581
N#CCCC[CH-]C(=O)O	C	15.453
N#C[CH-]CCCC(=O)O	C	15.617

OCc1nc2c(o1)CCC(Cl)C2:

ion formed	atom	deprotonation enthalpy (eV)
[O-]Cc1nc2c(o1)CCC(Cl)C2	O	15.937